**Isomers (calculated, gas phase, 298.15 K, from a machine-learned potential, ±1.1 kJ/mol)**

C8H14F3N

isomer: ΔH relative to the lowest isomer listed (kJ/mol)
CC(C)(C)C/N=C\CC(F)(F)F: 15.4
CC(C)(C)C/N=C/CC(F)(F)F: 0.0

C17H32N2O2S

C[C@@H]1CNCC[C@@H](/C=C\[C@@H]2CCCC[C@]2(CN)S(C)(=O)=O)C1: 12.3
C[C@@H]1CNCC[C@@H](/C=C\[C@H]2CCCC[C@@]2(CN)S(C)(=O)=O)C1: 4.9
C[C@@H]1CNCC[C@H](/C=C/[C@@H]2CCCC[C@@]2(CN)S(C)(=O)=O)C1: 3.8
C[C@@H]1CNCC[C@@H](/C=C/[C@@H]2CCCC[C@@]2(CN)S(C)(=O)=O)C1: 0.0